**Electron affinities of radicals, computed (isolated molecules, 298.15 K, ±0.03 eV)**

{"radical": "CC(C)(C)c1cc2ccc([NH])cc2o1", "anion": "CC(C)(C)c1cc2ccc([NH-])cc2o1", "electron_affinity_ev": 1.606}
{"radical": "CC(C)(C)c1cc2ccc([O])cc2o1", "anion": "CC(C)(C)c1cc2ccc([O-])cc2o1", "electron_affinity_ev": 2.157}
{"radical": "CC(C)(C)c1cc2ccc(C[O])cc2o1", "anion": "CC(C)(C)c1cc2ccc(C[O-])cc2o1", "electron_affinity_ev": 2.178}